Geometry, calculated (isolated molecules, Å, at the energy minimum)

17
C5H8N2O2
C -0.99 -0.24 0.33
N -1.35 -0.65 -3.92
C 2.00 1.55 1.50
N -0.32 -0.89 -0.65
C -1.01 -1.76 -1.56
O -2.18 -0.38 0.55
H -1.98 -1.98 -1.13
C -1.22 -1.14 -2.88
H -0.47 -2.69 -1.70
H 3.01 1.46 1.13
H 1.97 1.31 2.57
H -0.26 0.41 2.21
H 1.66 2.58 1.37
O 1.20 0.66 0.76
H 0.65 -0.66 -0.78
C -0.15 0.70 1.16
H -0.57 1.71 1.05

Structure: COCC(=O)NCC#N

18
C5H9NO3
C 1.94 -0.98 -2.38
H -1.63 1.50 0.91
C 0.47 -0.72 -2.21
O -0.01 0.42 1.62
C -1.06 0.03 -0.51
N 0.19 -0.29 -0.87
H 0.94 -0.23 -0.21
H -1.99 -0.16 1.39
H -0.07 -1.64 -2.46
H -0.49 1.89 3.00
C -0.15 0.85 2.96
H 0.82 0.76 3.43
H 2.25 -1.32 -3.38
H 0.16 0.02 -2.95
O -2.02 -0.02 -1.26
H -0.87 0.23 3.49
O 2.75 -0.84 -1.49
C -1.23 0.48 0.93

Structure: COCC(=O)NCC=O

23
C6H13NO3
H 0.00 0.27 0.80
H -1.09 -2.63 1.56
H -2.89 1.50 -1.43
H 0.38 -3.43 0.95
C -0.76 1.30 -1.62
O 0.61 -1.58 1.86
H -0.81 0.28 -1.99
H -1.96 2.63 -0.43
H -0.33 -2.06 0.07
C -2.00 1.60 -0.80
H 1.40 1.45 -1.52
H 2.51 -0.94 2.11
C 0.54 1.51 -0.85
O -2.06 0.68 0.29
O 2.83 -0.14 -0.54
C -0.14 -2.47 1.06
C 1.88 -1.31 1.30
H 2.34 -2.22 0.89
H -2.85 0.87 0.80
H 0.55 2.50 -0.39
H -0.76 1.97 -2.48
N 0.75 0.50 0.16
C 1.87 -0.26 0.20

Structure: COCC(=O)NCCCO

17
C4H9NO2S
H 1.96 -0.35 -0.08
H 0.36 -3.45 -0.94
H 1.92 -2.72 -0.48
S -1.36 1.98 2.64
N -1.01 0.64 0.26
C -1.80 1.66 0.90
H 1.26 -2.44 -2.10
H -0.17 2.52 2.36
H 1.30 -0.06 -1.69
H -2.84 1.37 0.90
O 0.28 -1.46 -0.56
O 0.76 2.01 -0.06
C 1.04 -0.28 -0.66
C 1.00 -2.57 -1.05
H -1.68 2.58 0.34
C 0.25 0.90 -0.12
H -1.28 -0.33 0.33

Structure: COCC(=O)NCS

20
C5H11NO2S
C 0.48 -0.14 -1.59
O 1.80 1.04 0.00
S -0.70 0.52 3.07
H 1.67 0.06 2.96
H -1.29 0.49 0.06
N -0.45 0.92 0.38
H -1.19 2.36 1.70
H 0.80 0.49 -2.43
H -0.45 -2.18 -2.92
C 0.68 0.66 -0.32
H -2.11 -1.56 -2.94
H -0.83 -0.67 -3.79
H 0.73 -1.08 1.97
O -0.86 -0.54 -1.73
C -1.07 -1.28 -2.91
H 1.15 -1.00 -1.54
C -0.41 1.60 1.65
C 0.76 -0.53 2.91
H 0.74 -1.23 3.74
H 0.56 2.08 1.74

Structure: COCC(=O)NCSC